# Reaction enthalpies from bond strengths (computed, gas phase, 298.15 K, bond dissociation enthalpies in kJ/mol, machine-learned potential, ±3 kJ/mol)

COCCC(=O)OC(C)CS(C)(=O)=O + chlorine (ClCl) → CS(=O)(=O)CCl + COCCC(=O)OC(C)Cl
Broken: C-C in COCCC(=O)OC(C)CS(C)(=O)=O 390.3, Cl-Cl in chlorine (ClCl) 242.0
Formed: C-Cl in CS(=O)(=O)CCl 344.8, C-Cl in COCCC(=O)OC(C)Cl 350.2
ΔH = 632.3 - 695.0 = -62.7 kJ/mol